## Isomers (calculated, gas phase, 298.15 K)

### C4H9NO3 (±0.016 eV)

{"isomer": "CNC(=O)OCCO", "enthalpy_above_the_lowest_of_these_ev": 0.237}
{"isomer": "NC[C@H](O)CC(=O)O", "enthalpy_above_the_lowest_of_these_ev": 0.000}
{"isomer": "C[C@H](O)C(=O)OCN", "enthalpy_above_the_lowest_of_these_ev": 0.229}

### C9H15NO (±0.009 eV)

{"isomer": "C=C[C@H](C)C[C@@H](C=C)C(N)=O", "enthalpy_above_the_lowest_of_these_ev": 0.000}
{"isomer": "C=C[C@H](C)C[C@H](C=C)C(N)=O", "enthalpy_above_the_lowest_of_these_ev": 0.001}

### C12H20N2O3S (±0.012 eV)

{"isomer": "O=C([C@H]1CCCN1)[C@H]([C@H]1CCCCSC1)[N+](=O)[O-]", "enthalpy_above_the_lowest_of_these_ev": 0.068}
{"isomer": "O=C([C@H]1CCCN1)[C@@H]([C@@H]1CCCCSC1)[N+](=O)[O-]", "enthalpy_above_the_lowest_of_these_ev": 0.000}
{"isomer": "O=C([C@H]1CCCN1)[C@H]([C@@H]1CCCCSC1)[N+](=O)[O-]", "enthalpy_above_the_lowest_of_these_ev": 0.079}
{"isomer": "O=C([C@H]1CCCN1)[C@@H]([C@H]1CCCCSC1)[N+](=O)[O-]", "enthalpy_above_the_lowest_of_these_ev": 0.039}

### C13H23NOSi (±0.03 eV)

{"isomer": "COc1ccc(C[C@H](CN)[Si](C)(C)C)cc1", "enthalpy_above_the_lowest_of_these_ev": 0.013}
{"isomer": "C[Si](C)(C)[C@@H]1CC[C@@H](Oc2cc[nH]c2)CC1", "enthalpy_above_the_lowest_of_these_ev": 0.000}